Conformers of CP(C)CC(=N)OC[N+](=O)[O-], calculated (isolated molecules, atoms numbered as in the SMILES, hydrogens last, ±0.1 kcal/mol):

| conformer | shape | energy above the lowest (kcal/mol) |
| --- | --- | --- |
| 1 | C1-P2-C4-C5 73°; P2-C4-C5-N6 41°; C4-C5-O7-C8 175°; C5-O7-C8-N9 -77°; O7-C8-N9-O10 -4° | 0.00 |
| 2 | C1-P2-C4-C5 56°; P2-C4-C5-N6 -88°; C4-C5-O7-C8 178°; C5-O7-C8-N9 -78°; O7-C8-N9-O10 -5° | 0.29 |
| 3 | C1-P2-C4-C5 -179°; P2-C4-C5-N6 -24°; C4-C5-O7-C8 173°; C5-O7-C8-N9 -76°; O7-C8-N9-O10 177° | 0.73 |
| 4 | C1-P2-C4-C5 -174°; P2-C4-C5-N6 108°; C4-C5-O7-C8 -177°; C5-O7-C8-N9 77°; O7-C8-N9-O10 -177° | 1.14 |